Reaction thermochemistry (calculated, gas phase, 298.15 K, ±0.6 kcal/mol):

reaction: heat of reaction (kcal/mol) | ΔG (kcal/mol)
C=CC1CCN(N)C1 + O = CC(O)C1CCN(N)C1: -14.1 | -2.0
CSNC(=O)NS(C)=O + ClCl = CSNC(=O)NS(=O)CCl + Cl: -24.0 | -23.5
O=P(O)(O)OCCF + C = CCOP(=O)(O)O + CF: 4.9 | 2.5